Bonds broken and formed, calculated (gas phase, 298.15 K, bond dissociation enthalpies in kcal/mol, ±0.5 kcal/mol):

N#CCNC(=O)CF + N → N#CCNC(=O)C(N)F + [H][H]
Broken: C-H in N#CCNC(=O)CF 95.5, N-H in N 107.2
Formed: C-N in N#CCNC(=O)C(N)F 88.5, H-H in [H][H] 104.1
ΔH = 202.7 - 192.6 = 10.1 kcal/mol

NCCc1ccccc1 + OO → NC(O)Cc1ccccc1 + O
Broken: C-H in NCCc1ccccc1 92.0, O-O in OO 50.1
Formed: C-O in NC(O)Cc1ccccc1 94.9, H-O in O 118.6
ΔH = 142.1 - 213.5 = -71.4 kcal/mol

COC(=O)COC(=O)O + ClCl → Cl + O=C(O)OCC(=O)OCCl
Broken: H-C in COC(=O)COC(=O)O 100.0, Cl-Cl in ClCl 57.8
Formed: H-Cl in Cl 103.0, C-Cl in O=C(O)OCC(=O)OCCl 81.5
ΔH = 157.8 - 184.5 = -26.7 kcal/mol

C#CCC=CCOC + CCl → C#CCC=CC + COCCl
Broken: C-C in C#CCC=CCOC 98.3, C-Cl in CCl 83.6
Formed: C-C in C#CCC=CC 102.5, C-Cl in COCCl 83.4
ΔH = 181.9 - 185.9 = -4.0 kcal/mol

Sc1nc(C2CC2)co1 + F → Fc1coc(S)n1 + C1CC1
Broken: C-C in Sc1nc(C2CC2)co1 118.8, F-H in F 136.3
Formed: C-F in Fc1coc(S)n1 129.2, C-H in C1CC1 108.7
ΔH = 255.1 - 237.9 = 17.2 kcal/mol

CSCC=NCC(C)=O + CCl → C + CSCC=NCC(=O)CCl
Broken: H-C in CSCC=NCC(C)=O 95.8, C-Cl in CCl 83.6
Formed: H-C in C 104.7, C-Cl in CSCC=NCC(=O)CCl 75.5
ΔH = 179.4 - 180.2 = -0.8 kcal/mol